# Enthalpies of homolysis, calculated (isolated molecules, 298.15 K, machine-learned potential, ±0.5 kcal/mol)

## C=C(C)CC=C=O

bond: radicals formed | enthalpy of homolysis (kcal/mol)
- C-H: C=C(C)[CH]C=C=O + [H] | 78.6
- C-C: [CH2]C(=C)C + [CH]=C=O | 79.0
- C-C: C=[C]C + [CH2]C=C=O | 87.2
- C-H: [CH2]C(=C)CC=C=O + [H] | 89.2
- C-C: C=[C]CC=C=O + [CH3] | 99.9
- C-H: C=C(C)C[C]=C=O + [H] | 101.1
- C-H: [CH]=C(C)CC=C=O + [H] | 112.1

## N=CC=Cc1ccc(F)cc1

- N-H: [N]=CC=Cc1ccc(F)cc1 + [H] | 90.5
- C-H: N=[C]C=Cc1ccc(F)cc1 + [H] | 90.8
- C-C: [CH]=N + [CH]=Cc1ccc(F)cc1 | 103.3
- C-H: N=CC=[C]c1ccc(F)cc1 + [H] | 104.7
- C-H: N=C[C]=Cc1ccc(F)cc1 + [H] | 106.0
- C-H: N=CC=Cc1[c]cc(F)cc1 + [H] | 112.3
- C-H: N=CC=Cc1c[c]c(F)cc1 + [H] | 114.2
- C-C: [CH]=CC=N + Fc1cc[c]cc1 | 117.8
- C-F: N=CC=Cc1cc[c]cc1 + [F] | 125.7

## CSC1CCC(=O)C(S(C)(=O)=O)C1

- C-S: CSC1C[CH]C(=O)CC1 + C[S](=O)=O | 63.5
- C-S: C[S] + CS(=O)(=O)C1C[CH]CCC1=O | 73.1
- C-S: CSC1CCC(=O)C([S](=O)=O)C1 + [CH3] | 73.7
- C-S: [CH3] + CS(=O)(=O)C1CC([S])CCC1=O | 74.7
- C-H: CSC1C[CH]C(=O)C(S(C)(=O)=O)C1 + [H] | 90.4
- C-H: CS[C]1CCC(=O)C(S(C)(=O)=O)C1 + [H] | 92.5
- C-H: [CH2]SC1CCC(=O)C(S(C)(=O)=O)C1 + [H] | 93.9
- C-H: CSC1CCC(=O)[C](S(C)(=O)=O)C1 + [H] | 95.3
- C-H: CSC1[CH]C(S(C)(=O)=O)C(=O)CC1 + [H] | 98.2
- C-H: CSC1[CH]CC(=O)C(S(C)(=O)=O)C1 + [H] | 98.7
- C-H: [CH2]S(=O)(=O)C1CC(SC)CCC1=O + [H] | 104.7